# Calculated isomers (gas phase, 298.15 K, ±1 kJ/mol)

## C13H22BrFN2O

| isomer | ΔH relative to the lowest isomer listed (kJ/mol) |
| --- | --- |
| CC(C)N[C@H](F)[C@@H](C)/C=C/[C@H]1CCN(C=O)[C@H]1Br | 4 |
| CC(C)N[C@H](F)[C@H](C)/C=C\[C@H]1CCN(C=O)[C@@H]1Br | 3 |
| CC(C)N[C@H](F)[C@H](C)/C=C\[C@H]1CCN(C=O)[C@H]1Br | 1 |
| CC(C)N[C@H](F)[C@H](C)/C=C\[C@@H]1CCN(C=O)[C@@H]1Br | 0 |

## C5H6N4O2

| isomer | ΔH relative to the lowest isomer listed (kJ/mol) |
| --- | --- |
| O/N=C/COc1ncncn1 | 2 |
| O/N=C\COc1ncncn1 | 0 |